Computed deprotonation enthalpies (gas phase, 298.15 K, from a machine-learned potential, ±2 kJ/mol):

N#CCSCCO:

ion formed: atom | deprotonation enthalpy (kJ/mol)
- N#C[CH-]SCCO: C | 1469
- N#CCSCC[O-]: O | 1495

C#CCNC(=O)NCNC(C)=O:

- C#CCNC(=O)NC[N-]C(C)=O: N | 1453
- C#CC[N-]C(=O)NCNC(C)=O: N | 1456
- C#CCNC(=O)[N-]CNC(C)=O: N | 1460
- C#CCNC(=O)NCNC([CH2-])=O: C | 1538
- [C-]#CCNC(=O)NCNC(C)=O: C | 1539

C=CC(COC)NC=Cc1ccncc1:

- C=CC(COC)[N-]C=Cc1ccncc1: N | 1454